## Deprotonation enthalpies of CC(N)C(=O)OCF (computed, isolated molecules, 298.15 K, from a machine-learned potential, ±1.9 kJ/mol)

ion formed	atom	deprotonation enthalpy (kJ/mol)
C[C-](N)C(=O)OCF	C	1523.7
CC([NH-])C(=O)OCF	N	1589.4